Calculated bonds broken and formed (gas phase, 298.15 K, bond dissociation enthalpies in kJ/mol, machine-learned potential, ±3 kJ/mol):

CC(C)(C)COC(=O)c1cccc(S)c1 + chloromethane, CCl → methane, C + CC(C)(C)COC(=O)c1cc(S)cc(Cl)c1; broken H-C in CC(C)(C)COC(=O)c1cccc(S)c1 473, C-Cl in chloromethane, CCl 350; formed H-C in methane, C 438, C-Cl in CC(C)(C)COC(=O)c1cc(S)cc(Cl)c1 404; ΔH 823 - 842 = -19 kJ/mol

CC(C)(C)COC(=O)c1cccc([N+](=O)[O-])c1 + hydrogen bromide, Br → CC(C)(C)CBr + O=C(O)c1cccc([N+](=O)[O-])c1; broken C-O in CC(C)(C)COC(=O)c1cccc([N+](=O)[O-])c1 389, Br-H in hydrogen bromide, Br 365; formed C-Br in CC(C)(C)CBr 303, O-H in O=C(O)c1cccc([N+](=O)[O-])c1 463; ΔH 754 - 766 = -12 kJ/mol

CC(C)(C)COC(=O)c1ccccc1 + chlorine, ClCl → hydrogen chloride, Cl + CC(C)(CCl)COC(=O)c1ccccc1; broken H-C in CC(C)(C)COC(=O)c1ccccc1 429, Cl-Cl in chlorine, ClCl 242; formed H-Cl in hydrogen chloride, Cl 431, C-Cl in CC(C)(CCl)COC(=O)c1ccccc1 360; ΔH 671 - 791 = -120 kJ/mol

CC(C)(C)c1cccc(C(=O)OCC(F)(F)F)c1 + hydrogen, [H][H] → CC(C)c1cccc(C(=O)OCC(F)(F)F)c1 + methane, C; broken C-C in CC(C)(C)c1cccc(C(=O)OCC(F)(F)F)c1 319, H-H in hydrogen, [H][H] 435; formed C-H in CC(C)c1cccc(C(=O)OCC(F)(F)F)c1 364, C-H in methane, C 438; ΔH 754 - 802 = -48 kJ/mol

CC(C)(C)c1cccc(C(=O)OCC2CC2)c1 + chloromethane, CCl → Cc1cccc(C(=O)OCC2CC2)c1 + CC(C)(C)Cl; broken C-C in CC(C)(C)c1cccc(C(=O)OCC2CC2)c1 414, C-Cl in chloromethane, CCl 350; formed C-C in Cc1cccc(C(=O)OCC2CC2)c1 433, C-Cl in CC(C)(C)Cl 357; ΔH 764 - 790 = -26 kJ/mol

CC(C)(C)c1cccc(C(=O)OCCN)c1 + water, O → hydroxylamine, NO + CCOC(=O)c1cccc(C(C)(C)C)c1; broken N-C in CC(C)(C)c1cccc(C(=O)OCCN)c1 364, O-H in water, O 496; formed N-O in hydroxylamine, NO 266, C-H in CCOC(=O)c1cccc(C(C)(C)C)c1 430; ΔH 860 - 696 = 164 kJ/mol